# Calculated bond dissociation enthalpies (gas phase, 298.15 K, from a machine-learned potential, ±0.02 eV)

## NNc1cccc(N)c1

| bond | radicals formed | bond dissociation enthalpy (eV) |
| --- | --- | --- |
| C-H | NNc1cc[c]c(N)c1 + [H] (hydrogen atom) | 4.956 |
| C-H | NNc1[c]ccc(N)c1 + [H] (hydrogen atom) | 4.931 |
| C-H | NNc1[c]c(N)ccc1 + [H] (hydrogen atom) | 4.921 |
| C-H | NNc1c[c]cc(N)c1 + [H] (hydrogen atom) | 4.872 |
| C-N | NNc1c[c]ccc1 + [NH2] (amino radical) | 4.513 |
| N-H | [NH]c1cccc(NN)c1 + [H] (hydrogen atom) | 3.925 |
| C-N | [NH]N + Nc1c[c]ccc1 | 3.646 |
| N-H | [NH]Nc1cccc(N)c1 + [H] (hydrogen atom) | 3.450 |
| N-H | N[N]c1cccc(N)c1 + [H] (hydrogen atom) | 3.289 |
| N-N | [NH2] (amino radical) + [NH]c1cccc(N)c1 | 2.345 |

## C#CC1COCO1

| bond | radicals formed | bond dissociation enthalpy (eV) |
| --- | --- | --- |
| C-H | [C]#CC1COCO1 + [H] (hydrogen atom) | 5.768 |
| C-C | [C]#C + [CH]1COCO1 | 5.145 |
| C-H | C#CC1[CH]OCO1 + [H] (hydrogen atom) | 4.159 |
| C-H | C#CC1CO[CH]O1 + [H] (hydrogen atom) | 4.092 |
| C-H | C#C[C]1COCO1 + [H] (hydrogen atom) | 3.648 |

## CS(=O)(=O)CNC(=O)NCC(F)(F)F

| bond | radicals formed | bond dissociation enthalpy (eV) |
| --- | --- | --- |
| C-F | CS(=O)(=O)CNC(=O)NC[C](F)F + [F] (fluorine atom) | 5.541 |
| N-H | CS(=O)(=O)C[N]C(=O)NCC(F)(F)F + [H] (hydrogen atom) | 4.610 |
| N-H | CS(=O)(=O)CNC(=O)[N]CC(F)(F)F + [H] (hydrogen atom) | 4.566 |
| C-H | [CH2]S(=O)(=O)CNC(=O)NCC(F)(F)F + [H] (hydrogen atom) | 4.530 |
| C-N | CS(=O)(=O)C[NH] + O=[C]NCC(F)(F)F | 4.238 |
| C-N | CS(=O)(=O)CN[C]=O + [NH]CC(F)(F)F | 4.234 |
| C-H | CS(=O)(=O)CNC(=O)N[CH]C(F)(F)F + [H] (hydrogen atom) | 4.205 |
| C-N | [CH2]S(C)(=O)=O + [NH]C(=O)NCC(F)(F)F | 4.166 |
| C-H | CS(=O)(=O)[CH]NC(=O)NCC(F)(F)F + [H] (hydrogen atom) | 4.074 |
| C-N | CS(=O)(=O)CNC([NH])=O + [CH2]C(F)(F)F | 4.064 |
| C-C | [CH2]NC(=O)NCS(C)(=O)=O + F[C](F)F | 4.059 |
| C-S | [CH3] (methyl radical) + O=C(NC[S](=O)=O)NCC(F)(F)F | 3.150 |
| C-S | C[S](=O)=O + [CH2]NC(=O)NCC(F)(F)F | 2.926 |